Proton affinities (computed, gas phase, 298.15 K, from a machine-learned potential, ±0.4 kcal/mol)

CC1COC1=O

ion formed: atom; proton affinity (kcal/mol)
- CC1COC1=[OH+]: O; 192.2

CCC1COC1=O

- CCC1COC1=[OH+]: O; 193.5